Bonds broken and formed (calculated, isolated molecules, 298.15 K, bond dissociation enthalpies in kcal/mol, from a machine-learned potential, ±0.5 kcal/mol)

O=C(O)C=[O+][O-] + ammonia (N) -> hydroxylamine (NO) + O=CC=[O+][O-]; broken O-C in O=C(O)C=[O+][O-] 92.8, N-H in ammonia (N) 107.2; formed O-N in hydroxylamine (NO) 63.6, C-H in O=CC=[O+][O-] 72.6; ΔH 200.0 - 136.2 = 63.8 kcal/mol

CCS(=O)(=O)NCC(=O)OC + hydrogen peroxide (OO) -> CCS(=O)(=O)NCC(=O)O + methyl hydroperoxide (COO); broken C-O in CCS(=O)(=O)NCC(=O)OC 101.4, O-O in hydrogen peroxide (OO) 50.1; formed C-O in CCS(=O)(=O)NCC(=O)O 110.0, O-O in methyl hydroperoxide (COO) 44.1; ΔH 151.5 - 154.1 = -2.6 kcal/mol